Reaction thermochemistry, computed (isolated molecules, 298.15 K, machine-learned potential, ±2 kJ/mol):

reaction: type, reaction enthalpy (kJ/mol), Gibbs energy of reaction (kJ/mol)
N#CCC(=O)C1CC1 + ClCl ⇌ N#CC(Cl)C(=O)C1CC1 + Cl: chlorination of a saturated carbon, -89.6, -87.0
N#CCC(=O)C1CC1 + O ⇌ NC(=O)CC(=O)C1CC1: addition of water to the C≡N bond, -86.1, -37.4
Nc1ccc(C(=O)C2CC2)cc1 + C#N ⇌ N#CC(O)(c1ccc(N)cc1)C1CC1: addition of hydrogen cyanide to the carbonyl group, -19.8, 27.1
Nc1ccc(C(=O)C2CC2)cc1 + NO ⇌ Nc1ccc(C(=NO)C2CC2)cc1 + O: oxime formation, -23.0, -16.7
O=C(Br)C1CC1 + [H][H] ⇌ CC(C)C(=O)Br: opening of the three-membered ring with hydrogen, -151.1, -118.2
O=C(Br)C1CC1 + [H][H] ⇌ CCCC(=O)Br: opening of the three-membered ring with hydrogen, -146.0, -114.7